Calculated positions (Å) and forces (eV/Å, ±0.009), a distorted molecule. Atoms in the order of the SMILES, hydrogens last

## C=C[C@H](CCl)OC(=O)CCCO

Energy above the relaxed shape: 1.007 eV

Positions:
C1 -0.697 1.939 1.182
C2 -0.334 1.113 2.159
C3 0.491 -0.127 1.984
C4 1.782 -0.010 2.765
Cl5 2.678 -1.549 2.777
O6 0.868 -0.336 0.618
C7 0.020 -1.055 -0.134
O8 -1.037 -1.479 0.270
C9 0.549 -1.244 -1.529
C10 0.131 -0.120 -2.485
C11 -1.369 -0.022 -2.723
O12 -2.079 0.503 -1.616
H13 -0.432 1.761 0.151
H14 -1.303 2.807 1.396
H15 -0.644 1.306 3.179
H16 -0.071 -0.997 2.323
H17 2.619 0.969 2.187
H18 1.572 0.250 3.798
H19 0.160 -2.196 -1.890
H20 1.634 -1.300 -1.482
H21 0.620 -0.305 -3.443
H22 0.496 0.840 -2.116
H23 -1.554 0.663 -3.549
H24 -1.765 -1.001 -3.010
H25 -2.144 -0.183 -0.945

Forces:
C1 0.006 -0.041 0.033
C2 -0.028 0.010 -0.033
C3 0.268 0.288 -0.217
C4 2.434 2.466 -1.661
Cl5 -0.059 0.215 -0.028
O6 -0.046 -0.027 -0.001
C7 0.012 0.006 0.015
O8 -0.006 -0.016 0.000
C9 -0.007 -0.021 -0.008
C10 0.002 -0.008 0.004
C11 0.011 -0.009 0.000
O12 0.001 0.001 0.005
H13 0.004 0.003 -0.003
H14 0.006 0.005 0.002
H15 -0.003 0.005 0.015
H16 0.022 -0.041 0.054
H17 -2.780 -3.066 1.882
H18 0.181 0.190 -0.057
H19 0.006 0.021 0.001
H20 -0.008 0.003 0.003
H21 -0.002 0.002 0.000
H22 0.000 0.007 0.002
H23 -0.001 0.002 0.002
H24 -0.006 -0.001 -0.002
H25 -0.006 0.004 -0.008